Computed electron affinities of radicals (gas phase, 298.15 K, ±0.6 kcal/mol)

radical: anion | electron affinity (kcal/mol)
- CCOc1cccc2c1CC(N(C)C)C([N]O)C2: CCOc1cccc2c1CC(N(C)C)C([N-]O)C2 | 14.9
- CCOc1cccc2c1CC(N(C)C)C(N[O])C2: CCOc1cccc2c1CC(N(C)C)C(N[O-])C2 | 16.7
- [NH]Cc1csc(OCCNS(=O)(=O)c2ccccn2)n1: [NH-]Cc1csc(OCCNS(=O)(=O)c2ccccn2)n1 | 36.4
- CC(=O)OC1CCC[C]1C(=O)O: CC(=O)OC1CCC[C-]1C(=O)O | 48.2
- [CH2]C(=O)OC1CCCC1C(=O)O: [CH2-]C(=O)OC1CCCC1C(=O)O | 62.0
- CC([O])=S: CC([O-])=S | 65.1
- C#Cc1ccc2ccc([O])nc2c1: C#Cc1ccc2ccc([O-])nc2c1 | 72.5
- NCc1csc(OCC[N]S(=O)(=O)c2ccccn2)n1: NCc1csc(OCC[N-]S(=O)(=O)c2ccccn2)n1 | 76.6
- [C]#Cc1ccc2ccc(O)nc2c1: [C-]#Cc1ccc2ccc(O)nc2c1 | 78.2
- CC(=O)OC1CCCC1C([O])=O: CC(=O)OC1CCCC1C(=O)[O-] | 85.2